# Computed heats of reaction (isolated molecules, 298.15 K, ±2 to 5 kJ/mol)

{"reaction": "CSc1nc(C(C)C)c([N+](=O)[O-])s1 + O = CSc1nc(C(C)C)cs1 + O[N+](=O)[O-]", "type": "reverse of the nitration of the aromatic ring with nitric acid", "reaction_enthalpy_kj_per_mol": 104, "gibbs_energy_of_reaction_kj_per_mol": 98}
{"reaction": "CSc1nc(C(C)C)c(Cl)s1 + Cl = CSc1nc(C(C)C)cs1 + ClCl", "type": "reverse of the chlorination of the aromatic ring", "reaction_enthalpy_kj_per_mol": 105, "gibbs_energy_of_reaction_kj_per_mol": 103}
{"reaction": "COC(=O)c1c(SC)ccnc1Cl + Cl = COC(=O)c1cnccc1SC + ClCl", "type": "reverse of the chlorination of the aromatic ring", "reaction_enthalpy_kj_per_mol": 110, "gibbs_energy_of_reaction_kj_per_mol": 111}
{"reaction": "COC(=O)c1cnc([N+](=O)[O-])cc1SC + O = COC(=O)c1cnccc1SC + O[N+](=O)[O-]", "type": "reverse of the nitration of the aromatic ring with nitric acid", "reaction_enthalpy_kj_per_mol": 102, "gibbs_energy_of_reaction_kj_per_mol": 99}
{"reaction": "CC + CCN(C)C = CC(C)N(C)C + C", "type": "reverse of the exchange of groups with methane", "reaction_enthalpy_kj_per_mol": -14, "gibbs_energy_of_reaction_kj_per_mol": -10}
{"reaction": "CN(C)C(C)(C)Cl + Cl = CC(C)N(C)C + ClCl", "type": "reverse of the chlorination of a saturated carbon", "reaction_enthalpy_kj_per_mol": 157, "gibbs_energy_of_reaction_kj_per_mol": 154}
{"reaction": "CS(=O)(=O)c1ccc2nc(C3(Cl)CC3)[nH]c2c1 + Cl = CS(=O)(=O)c1ccc2nc(C3CC3)[nH]c2c1 + ClCl", "type": "reverse of the chlorination of a saturated carbon", "reaction_enthalpy_kj_per_mol": 119, "gibbs_energy_of_reaction_kj_per_mol": 115}
{"reaction": "CS(=O)(=O)c1ccc2nc(C3CC3)[nH]c2c1Cl + Cl = CS(=O)(=O)c1ccc2nc(C3CC3)[nH]c2c1 + ClCl", "type": "reverse of the chlorination of the aromatic ring", "reaction_enthalpy_kj_per_mol": 109, "gibbs_energy_of_reaction_kj_per_mol": 105}
{"reaction": "CC + CSCC(O)(O)C(C)C = CSCC(O)(O)C(C)(C)C + C", "type": "reverse of the exchange of groups with methane", "reaction_enthalpy_kj_per_mol": -16, "gibbs_energy_of_reaction_kj_per_mol": -10}
{"reaction": "CSC=C(O)C(C)(C)C + O = CSCC(O)(O)C(C)(C)C", "type": "reverse of the loss of water", "reaction_enthalpy_kj_per_mol": -51, "gibbs_energy_of_reaction_kj_per_mol": -1}
{"reaction": "CNC1CCC(Cl)C(OC)C1 + Cl = CNC1CCCC(OC)C1 + ClCl", "type": "reverse of the chlorination of a saturated carbon", "reaction_enthalpy_kj_per_mol": 130, "gibbs_energy_of_reaction_kj_per_mol": 127}
{"reaction": "CNC1CCCC(OC)C1Cl + Cl = CNC1CCCC(OC)C1 + ClCl", "type": "reverse of the chlorination of a saturated carbon", "reaction_enthalpy_kj_per_mol": 131, "gibbs_energy_of_reaction_kj_per_mol": 129}
{"reaction": "CC(C)N1CC2NCNC(NN)CC2C(NO)(NO)C1 + CCN(C)C = CN(C)CC(C)(C)N1CC2NCNC(NN)CC2C(NO)(NO)C1 + C", "type": "reverse of the exchange of groups with methane", "reaction_enthalpy_kj_per_mol": 9, "gibbs_energy_of_reaction_kj_per_mol": 22}
{"reaction": "CN(C)CC(C)(C)N1CC2NCNC(NN)C(Cl)C2C(NO)(NO)C1 + Cl = CN(C)CC(C)(C)N1CC2NCNC(NN)CC2C(NO)(NO)C1 + ClCl", "type": "reverse of the chlorination of a saturated carbon", "reaction_enthalpy_kj_per_mol": 125, "gibbs_energy_of_reaction_kj_per_mol": 122}
{"reaction": "CCc1ccccc1 + CNC = CNCCc1ccccc1 + C", "type": "reverse of the exchange of groups with methane", "reaction_enthalpy_kj_per_mol": -23, "gibbs_energy_of_reaction_kj_per_mol": -14}
{"reaction": "CNCC(Cl)c1ccccc1 + Cl = CNCCc1ccccc1 + ClCl", "type": "reverse of the chlorination of a saturated carbon", "reaction_enthalpy_kj_per_mol": 125, "gibbs_energy_of_reaction_kj_per_mol": 122}